## Vibrations (calculated, isolated molecules, harmonic)

### O=C(CCO[C@H]1CC[C@H]2CCCC[C@H]2CCO1)c1ccccc1, C20H28O3

Harmonic vibrations (cm^-1): 13, 16, 31, 46, 58, 73, 122, 140, 152, 156, 178, 213, 240, 253, 266, 294, 308, 327, 350, 383, 392, 408, 410, 423, 449, 466, 474, 498, 530, 553, 564, 578, 605, 624, 634, 690, 706, 730, 756, 781, 789, 825, 851, 860, 863, 872, 885, 911, 930, 936, 942, 948, 957, 998, 1000, 1006, 1015, 1018, 1026, 1032, 1043, 1048, 1065, 1075, 1082, 1103, 1104, 1116, 1120, 1129, 1149, 1158, 1161, 1175, 1182, 1197, 1214, 1221, 1233, 1268, 1269, 1278, 1283, 1295, 1302, 1313, 1324, 1332, 1339, 1351, 1353, 1360, 1368, 1371, 1381, 1387, 1388, 1391, 1409, 1412, 1421, 1430, 1436, 1442, 1480, 1482, 1488, 1490, 1493, 1496, 1500, 1503, 1510, 1510, 1517, 1530, 1630, 1649, 1733, 2979, 2986, 3000, 3015, 3020, 3021, 3024, 3030, 3032, 3040, 3046, 3054, 3063, 3064, 3068, 3073, 3078, 3081, 3094, 3098, 3108, 3110, 3125, 3184, 3193, 3201, 3209, 3215
Zero-point energy: 1185.8 kJ/mol
Entropy at 298.15 K (vibrations below 60 cm^-1 counted as 60): 615.4 J/(mol K)
Rotational constants (GHz): 0.701, 0.111, 0.105

### O=C(CCO[C@H]1CC[C@H]2CCCC[C@@H]2CCO1)c1ccccc1, C20H28O3

Harmonic vibrations (cm^-1): 16, 43, 49, 51, 67, 82, 102, 136, 144, 165, 175, 202, 216, 237, 266, 284, 316, 331, 342, 362, 373, 400, 409, 416, 438, 446, 477, 486, 493, 517, 544, 579, 586, 624, 625, 696, 705, 736, 752, 793, 802, 816, 843, 863, 875, 885, 899, 908, 922, 930, 948, 973, 985, 996, 999, 1011, 1017, 1026, 1040, 1043, 1049, 1057, 1065, 1082, 1090, 1102, 1109, 1110, 1126, 1135, 1146, 1151, 1172, 1175, 1187, 1198, 1214, 1228, 1234, 1248, 1268, 1283, 1288, 1299, 1304, 1313, 1321, 1330, 1333, 1340, 1351, 1353, 1370, 1374, 1379, 1381, 1388, 1390, 1394, 1399, 1406, 1418, 1429, 1434, 1478, 1479, 1483, 1485, 1489, 1490, 1494, 1501, 1504, 1506, 1530, 1534, 1628, 1647, 1734, 2926, 2976, 2998, 3009, 3015, 3015, 3019, 3033, 3034, 3040, 3042, 3051, 3056, 3060, 3062, 3064, 3069, 3074, 3075, 3091, 3097, 3098, 3121, 3176, 3186, 3197, 3206, 3209
Zero-point energy: 1183.5 kJ/mol
Entropy at 298.15 K (vibrations below 60 cm^-1 counted as 60): 616.2 J/(mol K)
Rotational constants (GHz): 0.372, 0.245, 0.188

### O=C(CCO[C@H]1CCCC[C@H]2[C@H]3NCC[C@H]3CO[C@H]21)c1ccsc1, C19H27NO3S

Harmonic vibrations (cm^-1): 21, 26, 48, 54, 67, 79, 102, 128, 144, 145, 164, 182, 204, 223, 232, 241, 251, 277, 285, 325, 336, 352, 370, 395, 406, 460, 469, 473, 519, 529, 568, 585, 616, 642, 645, 670, 696, 713, 745, 753, 768, 797, 809, 822, 833, 843, 864, 867, 886, 888, 894, 901, 916, 924, 942, 952, 956, 977, 1005, 1016, 1020, 1030, 1040, 1052, 1060, 1078, 1089, 1099, 1108, 1125, 1135, 1138, 1150, 1162, 1168, 1195, 1203, 1206, 1212, 1230, 1236, 1244, 1258, 1272, 1279, 1290, 1294, 1297, 1306, 1311, 1324, 1344, 1353, 1361, 1365, 1370, 1376, 1387, 1389, 1394, 1397, 1399, 1414, 1419, 1422, 1430, 1434, 1451, 1454, 1482, 1490, 1494, 1502, 1507, 1508, 1513, 1522, 1542, 1558, 1721, 2974, 2989, 3011, 3017, 3019, 3022, 3024, 3032, 3039, 3044, 3045, 3058, 3060, 3062, 3064, 3069, 3078, 3092, 3100, 3107, 3114, 3117, 3125, 3230, 3254, 3258, 3557
Zero-point energy: 1161.4 kJ/mol
Entropy at 298.15 K (vibrations below 60 cm^-1 counted as 60): 636.9 J/(mol K)
Rotational constants (GHz): 0.307, 0.180, 0.149

### O=C(CCO[C@H]1OCC[C@@H](Nc2nn[nH]n2)O1)Nc1cnncn1, C11H15N9O4

Harmonic vibrations (cm^-1): 32, 38, 46, 55, 62, 76, 84, 106, 112, 138, 153, 173, 207, 227, 251, 265, 292, 320, 357, 375, 381, 416, 429, 477, 498, 515, 551, 555, 562, 593, 626, 636, 648, 691, 718, 736, 753, 766, 778, 802, 814, 846, 860, 903, 912, 929, 940, 945, 985, 996, 1008, 1028, 1032, 1043, 1062, 1065, 1070, 1079, 1091, 1112, 1120, 1166, 1170, 1179, 1188, 1209, 1222, 1254, 1267, 1270, 1272, 1296, 1302, 1328, 1329, 1370, 1376, 1379, 1383, 1394, 1410, 1416, 1431, 1446, 1466, 1480, 1483, 1493, 1523, 1528, 1537, 1540, 1587, 1630, 1634, 1779, 3028, 3036, 3058, 3074, 3085, 3087, 3127, 3130, 3136, 3136, 3201, 3250, 3498, 3532, 3659
Zero-point energy: 796.2 kJ/mol
Entropy at 298.15 K (vibrations below 60 cm^-1 counted as 60): 616.0 J/(mol K)
Rotational constants (GHz): 0.328, 0.216, 0.201

### O=C(CCOc1nsnc1[N+](=O)[O-])N[C@H]1CS[C@H]2NCO[C@@H]2C1, C11H15N5O5S2

Harmonic vibrations (cm^-1): 6, 19, 31, 41, 59, 74, 88, 100, 125, 145, 169, 183, 195, 206, 227, 244, 271, 296, 324, 326, 337, 369, 380, 412, 437, 466, 471, 521, 541, 558, 595, 610, 640, 660, 693, 717, 730, 742, 776, 784, 819, 825, 860, 864, 880, 894, 902, 924, 935, 949, 980, 992, 1016, 1028, 1038, 1066, 1093, 1104, 1117, 1126, 1160, 1174, 1187, 1197, 1220, 1232, 1247, 1262, 1277, 1284, 1304, 1322, 1324, 1350, 1366, 1370, 1374, 1386, 1391, 1401, 1404, 1432, 1462, 1465, 1467, 1469, 1502, 1515, 1541, 1550, 1576, 1617, 1738, 2967, 3029, 3047, 3052, 3061, 3062, 3065, 3068, 3112, 3117, 3125, 3125, 3135, 3479, 3592
Zero-point energy: 757.1 kJ/mol
Entropy at 298.15 K (vibrations below 60 cm^-1 counted as 60): 628.7 J/(mol K)
Rotational constants (GHz): 0.275, 0.222, 0.183

### O=C(CCS[C@H]1CC[C@H](Cl)[C@H](CCO)C1)c1ccccc1, C17H23ClO2S

Harmonic vibrations (cm^-1): 19, 29, 50, 51, 54, 85, 99, 118, 131, 161, 173, 177, 197, 212, 234, 251, 271, 300, 327, 338, 346, 370, 386, 411, 432, 455, 460, 473, 475, 529, 569, 604, 624, 680, 693, 710, 727, 735, 782, 793, 819, 844, 870, 878, 892, 917, 930, 934, 952, 961, 986, 1002, 1008, 1016, 1019, 1025, 1040, 1042, 1063, 1071, 1102, 1103, 1104, 1117, 1143, 1167, 1171, 1176, 1192, 1198, 1209, 1241, 1247, 1263, 1281, 1286, 1308, 1314, 1327, 1332, 1338, 1344, 1349, 1359, 1360, 1373, 1383, 1393, 1402, 1414, 1421, 1470, 1479, 1483, 1484, 1488, 1495, 1504, 1511, 1528, 1626, 1645, 1738, 3021, 3022, 3024, 3032, 3040, 3047, 3050, 3056, 3074, 3082, 3082, 3091, 3098, 3104, 3111, 3116, 3127, 3185, 3194, 3201, 3207, 3212, 3806
Zero-point energy: 978.8 kJ/mol
Entropy at 298.15 K (vibrations below 60 cm^-1 counted as 60): 624.4 J/(mol K)
Rotational constants (GHz): 0.333, 0.221, 0.177